Heats of reaction, calculated (gas phase, 298.15 K, ±3 kJ/mol)

| reaction | reaction enthalpy (kJ/mol) |
| --- | --- |
| CCNC(=O)NCN + water (O) → CCNC(=O)O + NCN | 15.2 |
| CCNC(=O)NCN + water (O) → ethylamine (CCN) + NCNC(=O)O | 15.1 |
| CCNC(=O)NCN + methane (C) → ethane (CC) + CNC(=O)NCN | 18.5 |
| CCNC(=O)NCN + chlorine (ClCl) → CCNC(=O)NC(N)Cl + hydrogen chloride (Cl) | -137.6 |
| CCNC(=O)NCN(C)C + water (O) → ethylamine (CCN) + CN(C)CNC(=O)O | 24.7 |
| CCNC(=O)NCN(C)C + water (O) → CCNC(=O)O + CN(C)CN | 21.1 |
| CCNC(=O)NCN(C)C + methane (C) → ethane (CC) + CNC(=O)NCN(C)C | 28.4 |
| CCNC(=O)NCN(C)C + chlorine (ClCl) → CCNC(=O)NCN(C)CCl + hydrogen chloride (Cl) | -129.6 |
| CCNC(=O)NCOC(C)=O + water (O) → CC(=O)OCN + CCNC(=O)O | 13.0 |
| CCNC(=O)NCOC(C)=O + chlorine (ClCl) → CC(=O)OCNC(=O)NC(C)Cl + hydrogen chloride (Cl) | -135.4 |
| CCNC(=O)NCOC(C)=O + water (O) → CC(=O)OCNC(=O)O + ethylamine (CCN) | 20.0 |
| CCNC(=O)NCOC(C)=O + methane (C) → ethane (CC) + CCNC(=O)NCOC=O | 43.9 |
| CCNC(=O)NC[N+](=O)[O-] + methane (C) → ethane (CC) + CNC(=O)NC[N+](=O)[O-] | 20.1 |
| CCNC(=O)NC[N+](=O)[O-] + water (O) → ethylamine (CCN) + O=C(O)NC[N+](=O)[O-] | 23.9 |
| CCNC(=O)NC[N+](=O)[O-] + water (O) → CCNC(=O)O + NC[N+](=O)[O-] | 10.9 |
| CCNC(=O)NC[N+](=O)[O-] + chlorine (ClCl) → O=C(NCCCl)NC[N+](=O)[O-] + hydrogen chloride (Cl) | -120.0 |
| CN(C)CNC(=O)NCBr + water (O) → CN(C)CN + O=C(O)NCBr | 28.4 |
| CN(C)CNC(=O)NCBr + ammonia (N) → CN(C)CNC(=O)NCN + hydrogen bromide (Br) | 11.1 |
| CN(C)CNC(=O)NCBr + water (O) → CN(C)CNC(=O)O + NCBr | 10.9 |
| CN(C)CNC(=O)NCBr + chlorine (ClCl) → CN(C)C(Cl)NC(=O)NCBr + hydrogen chloride (Cl) | -136.0 |
| CN(C)CNC(=O)NCC(C)(C)C + water (O) → CC(C)(C)CN + CN(C)CNC(=O)O | 28.9 |
| CN(C)CNC(=O)NCC(C)(C)C + methane (C) → isobutane (CC(C)C) + CCNC(=O)NCN(C)C | 25.3 |
| CN(C)CNC(=O)NCC(C)(C)C + chlorine (ClCl) → CN(C)CNC(=O)NC(Cl)C(C)(C)C + hydrogen chloride (Cl) | -134.7 |
| CN(C)CNC(=O)NCC(C)(C)C + water (O) → CC(C)(C)CNC(=O)O + CN(C)CN | 22.4 |
| CN(C)CNC(=O)NCC(N)=O + methane (C) → CCNC(=O)NCN(C)C + formamide (NC=O) | 45.0 |
| CN(C)CNC(=O)NCC(N)=O + water (O) → CN(C)CN + NC(=O)CNC(=O)O | 29.7 |
| CN(C)CNC(=O)NCC(N)=O + water (O) → CN(C)CNC(=O)NCC(=O)O + ammonia (N) | 10.5 |
| CN(C)CNC(=O)NCC(N)=O + chlorine (ClCl) → CN(CCl)CNC(=O)NCC(N)=O + hydrogen chloride (Cl) | -130.5 |
| CN(C)CNC(=O)NCC1CC1 + chlorine (ClCl) → CN(C)CNC(=O)NCC1(Cl)CC1 + hydrogen chloride (Cl) | -126.0 |
| CN(C)CNC(=O)NCC1CC1 + methane (C) → methylcyclopropane (CC1CC1) + CNC(=O)NCN(C)C | 30.4 |
| CN(C)CNC(=O)NCC1CC1 + water (O) → CN(C)CN + O=C(O)NCC1CC1 | 21.8 |
| CN(C)CNC(=O)NCC1CC1 + chlorine (ClCl) → CN(C)CNC(=O)NCC1CC1Cl + hydrogen chloride (Cl) | -120.5 |